# Calculated isomers (gas phase, 298.15 K, ±0.3 kcal/mol)

## C13H19BClN5O4

isomer	ΔH relative to the lowest isomer listed (kcal/mol)
NCOB(O)[C@]1(C#C/C=N\OCOc2c[nH]cn2)CC[C@H](Cl)NC1	0.0
NCOB(O)[C@]1(C#C/C=N\OCOc2c[nH]cn2)CC[C@@H](Cl)NC1	5.0
NCOB(O)[C@]1(C#C/C=N/OCOc2c[nH]cn2)CC[C@@H](Cl)NC1	8.3
NCOB(O)[C@]1(C#C/C=N/OCOc2c[nH]cn2)CC[C@H](Cl)NC1	9.4

## C9H9N

isomer	ΔH relative to the lowest isomer listed (kcal/mol)
N=C/C=C/c1ccccc1	0.0
N=C/C=C\c1ccccc1	2.3